# Electron affinities of radicals (calculated, gas phase, 298.15 K, from a machine-learned potential, ±0.019 eV)

radical,anion,electron affinity (eV)
N#CCC(Cl)C[O],N#CCC(Cl)C[O-],2.878